Bonds broken and formed, computed (gas phase, 298.15 K, bond dissociation enthalpies in kcal/mol, ±0.6 kcal/mol)

COC(=O)C1CCCC1CO + C → COC(=O)C1CCCC1C(C)O + [H][H]
Broken: C-H in COC(=O)C1CCCC1CO 93.5, C-H in C 104.7
Formed: C-C in COC(=O)C1CCCC1C(C)O 85.3, H-H in [H][H] 104.1
ΔH = 198.2 - 189.4 = 8.8 kcal/mol

COC(=O)C1CCCC1NC(C)=O + OO → CC(=O)NC1CCCC1O + COC(=O)O
Broken: C-C in COC(=O)C1CCCC1NC(C)=O 91.8, O-O in OO 50.1
Formed: C-O in CC(=O)NC1CCCC1O 96.8, C-O in COC(=O)O 111.9
ΔH = 141.9 - 208.7 = -66.8 kcal/mol